Relaxed molecules: calculated positions (Å); atoms in no particular order

14
C6H5F2N
C 0.338 -1.423 0.104
C -0.518 0.947 0.233
H -0.228 1.961 0.505
N 1.693 0.308 2.796
C -1.028 0.929 -1.135
H -1.294 0.632 0.930
C -1.417 0.889 -2.275
C 1.270 0.158 1.733
F -0.565 -1.858 1.014
F 1.437 -2.203 0.209
C 0.704 0.024 0.388
H -0.088 -1.544 -0.890
H 1.468 0.308 -0.337
H -1.774 0.870 -3.275

Bonds of each atom but hydrogen, with their lengths:
C1: F9 1.354, F10 1.352, C11 1.519, H12 1.088
C2: H3 1.089, C5 1.460, H6 1.090, C11 1.539
N4: C8 1.154
C5: C2 1.460, C7 1.205
C7: C5 1.205, H14 1.062
C8: N4 1.154, C11 1.465
F9: C1 1.354
F10: C1 1.352
C11: C1 1.519, C2 1.539, C8 1.465, H13 1.091

Triple bonds: N4#C8, C5#C7

SMILES: C#CC[C@@H](C#N)C(F)F

Atoms in the order of the SMILES: C7, C5, C2, C11, C8, N4, C1, F9, F10

---

24
C10H10O3S
H 3.625 1.403 0.122
C 1.802 1.357 -0.988
C -2.533 -1.128 2.956
C 1.153 0.877 -2.269
C -0.354 0.711 -2.229
S -0.396 -2.291 2.147
H -2.774 0.272 1.266
H -1.077 1.300 -0.325
H -3.387 -0.860 3.558
O 0.638 -1.245 -0.431
C -2.204 -0.522 1.722
O -1.004 0.836 -3.242
H 3.824 1.059 -1.620
H 1.380 1.591 -3.062
C -1.051 0.386 -0.923
H -2.078 0.104 -1.157
H 1.578 -0.084 -2.562
C 3.206 0.891 -0.738
O 1.214 2.094 -0.224
C -1.064 -1.051 1.163
H -1.646 -2.722 4.184
C -0.394 -0.692 -0.091
C -1.635 -2.104 3.302
H 3.179 -0.185 -0.557

Bonds of each atom but hydrogen, with their lengths:
C2: C4 1.514, C18 1.500, O19 1.214
C3: H9 1.079, C11 1.414, C23 1.371
C4: C2 1.514, C5 1.517, H14 1.091, H17 1.091
C5: C4 1.517, O12 1.210, C15 1.516
S6: C20 1.718, C23 1.704
O10: C22 1.219
C11: C3 1.414, H7 1.079, C20 1.375
O12: C5 1.210
C15: C5 1.516, H8 1.093, H16 1.090, C22 1.512
C18: H1 1.085, C2 1.500, H13 1.090, H24 1.091
O19: C2 1.214
C20: S6 1.718, C11 1.375, C22 1.466
C22: O10 1.219, C15 1.512, C20 1.466
C23: C3 1.371, S6 1.704, H21 1.077

Double bonds: C2=O19, C5=O12, O10=C22
Aromatic bonds: C3:C11, C3:C23, S6:C20, S6:C23, C11:C20

SMILES: CC(=O)CC(=O)CC(=O)c1cccs1

Atoms in the order of the SMILES: C18, C2, O19, C4, C5, O12, C15, C22, O10, C20, C11, C3, C23, S6

---

23
C11H10S2
H 0.369 -1.852 -0.508
S 1.215 -0.801 -2.915
C 0.173 -0.949 0.055
C -0.387 -1.617 4.353
H -1.135 -2.228 3.853
C -0.297 0.099 2.178
C -0.376 1.333 1.520
C 0.962 -0.014 -4.413
C 0.292 0.375 -2.056
C 0.097 0.275 -0.607
H 0.612 -1.984 4.130
C -0.177 1.336 -2.916
S -0.561 0.114 3.914
C -0.178 1.418 0.155
C 0.205 1.113 -4.264
C -0.017 -1.042 1.430
H -0.075 1.753 -5.087
H -0.550 -1.665 5.426
H -0.218 2.385 -0.327
H 0.048 -2.011 1.901
H 1.382 -0.421 -5.316
H -0.798 2.159 -2.595
H -0.583 2.229 2.091

Bonds of each atom but hydrogen, with their lengths:
S2: C8 1.711, C9 1.724
C3: H1 1.082, C10 1.394, C16 1.391
C4: H5 1.088, H11 1.087, S13 1.794, H18 1.086
C6: C7 1.401, S13 1.756, C16 1.393
C7: C6 1.401, C14 1.382, H23 1.082
C8: S2 1.711, C15 1.366, H21 1.076
C9: S2 1.724, C10 1.465, C12 1.372
C10: C3 1.394, C9 1.465, C14 1.401
C12: C9 1.372, C15 1.419, H22 1.080
S13: C4 1.794, C6 1.756
C14: C7 1.382, C10 1.401, H19 1.081
C15: C8 1.366, C12 1.419, H17 1.080
C16: C3 1.391, C6 1.393, H20 1.079

Aromatic bonds: S2:C8, S2:C9, C3:C10, C3:C16, C6:C7, C6:C16, C7:C14, C8:C15, C9:C12, C10:C14, C12:C15

SMILES: CSc1ccc(-c2cccs2)cc1

Atoms in the order of the SMILES: C4, S13, C6, C16, C3, C10, C9, C12, C15, C8, S2, C14, C7

---

32
C14H18
C 0.685 -0.710 0.585
C 2.476 0.592 -0.386
C -0.101 0.442 0.598
H -1.609 4.137 -1.268
C 0.139 -2.010 1.089
C 0.165 -3.262 0.174
H -0.878 -1.857 1.455
H 0.691 -2.690 3.181
H 3.486 0.651 -0.766
C 0.934 -2.837 2.130
C 0.438 -4.119 1.429
H 1.132 -4.951 1.336
H -1.440 1.141 -1.964
C 1.676 1.729 -0.365
H -0.490 -4.477 1.872
C 1.984 -0.620 0.083
C -3.176 2.278 -2.214
H -3.667 3.238 -2.121
H -1.113 0.385 0.984
C 0.373 1.666 0.127
H 2.006 -2.701 1.991
H 1.035 -3.237 -0.482
C -0.510 2.883 0.106
H -0.723 -3.471 -0.418
C -1.041 3.206 -1.300
H -1.355 2.733 0.780
H -0.186 3.368 -1.962
H -3.759 1.460 -2.612
C -1.902 2.116 -1.859
H 2.065 2.671 -0.731
H 2.616 -1.497 0.059
H 0.050 3.746 0.473

Bonds of each atom but hydrogen, with their lengths:
C1: C3 1.395, C5 1.497, C16 1.396
C2: H9 1.081, C14 1.390, C16 1.390
C3: C1 1.395, H19 1.085, C20 1.395
C5: C1 1.497, C6 1.551, H7 1.092, C10 1.549
C6: C5 1.551, C11 1.544, H22 1.090, H24 1.088
C10: C5 1.549, H8 1.089, C11 1.543, H21 1.089
C11: C6 1.544, C10 1.543, H12 1.087, H15 1.089
C14: C2 1.390, C20 1.394, H30 1.083
C16: C1 1.396, C2 1.390, H31 1.081
C17: H18 1.082, H28 1.080, C29 1.332
C20: C3 1.395, C14 1.394, C23 1.504
C23: C20 1.504, C25 1.537, H26 1.091, H32 1.092
C25: H4 1.091, C23 1.537, H27 1.093, C29 1.497
C29: H13 1.084, C17 1.332, C25 1.497

Double bond: C17=C29
Aromatic bonds: C1:C3, C1:C16, C2:C14, C2:C16, C3:C20, C14:C20

SMILES: C=CCCc1cccc(C2CCC2)c1

Atoms in the order of the SMILES: C17, C29, C25, C23, C20, C14, C2, C16, C1, C5, C6, C11, C10, C3

---

21
C7H11ClO2
C -0.408 1.351 0.945
H -2.049 -1.106 -1.064
H 1.031 -0.997 -1.126
C -0.214 0.818 -1.347
H 0.851 -3.019 0.006
H 0.361 1.206 -2.184
C 0.273 -3.409 -0.833
H 1.788 3.269 2.820
H 1.833 2.911 1.001
C 0.010 -0.644 -1.163
O 0.238 1.603 -0.232
Cl -2.161 1.914 0.872
O -1.011 -2.812 -0.880
C -1.031 -1.475 -1.039
H 0.816 -3.227 -1.762
H 0.108 -4.472 -0.705
C 1.352 2.785 1.959
C 0.245 2.058 2.082
H -0.516 0.284 1.135
H -1.271 1.028 -1.522
H -0.245 1.933 3.038

Bonds of each atom but hydrogen, with their lengths:
C1: O11 1.366, Cl12 1.843, C18 1.490, H19 1.089
C4: H6 1.087, C10 1.490, O11 1.437, H20 1.092
C7: H5 1.091, O13 1.417, H15 1.091, H16 1.083
C10: H3 1.081, C4 1.490, C14 1.338
O11: C1 1.366, C4 1.437
Cl12: C1 1.843
O13: C7 1.417, C14 1.347
C14: H2 1.083, C10 1.338, O13 1.347
C17: H8 1.080, H9 1.079, C18 1.330
C18: C1 1.490, C17 1.330, H21 1.082

Double bonds: C10=C14, C17=C18

SMILES: C=C[C@@H](Cl)OC/C=C/OC

Atoms in the order of the SMILES: C17, C18, C1, Cl12, O11, C4, C10, C14, O13, C7

---

20
C8H8F4
H -0.619 1.101 0.268
C -2.483 2.621 -1.406
F -2.537 3.676 -2.266
F 3.944 -2.082 2.347
H 2.420 -1.160 3.234
H 2.047 -2.679 0.558
H -1.009 -0.358 -2.444
C 1.064 -0.854 1.010
C 1.879 -1.882 1.274
C -0.483 0.337 -0.483
C -1.189 0.450 -1.745
H 0.928 -0.080 1.758
H -2.488 1.325 -3.129
C -2.031 1.411 -2.152
C 0.339 -0.701 -0.232
F 2.247 -3.143 3.207
H -3.477 2.511 -0.970
C 2.603 -1.997 2.563
H 0.481 -1.467 -0.988
F -1.635 2.971 -0.405

Bonds of each atom but hydrogen, with their lengths:
C2: F3 1.362, C14 1.492, H17 1.091, F20 1.358
F3: C2 1.362
F4: C18 1.361
C8: C9 1.338, H12 1.085, C15 1.446
C9: H6 1.084, C8 1.338, C18 1.483
C10: H1 1.080, C11 1.450, C15 1.348
C11: H7 1.083, C10 1.450, C14 1.341
C14: C2 1.492, C11 1.341, H13 1.082
C15: C8 1.446, C10 1.348, H19 1.086
F16: C18 1.362
C18: F4 1.361, H5 1.088, C9 1.483, F16 1.362
F20: C2 1.358

Double bonds: C8=C9, C10=C15, C11=C14

SMILES: FC(F)\C=C/C=C/C=C/C(F)F

Atoms in the order of the SMILES: F20, C2, F3, C14, C11, C10, C15, C8, C9, C18, F16, F4

---

29
C9H17NO2
H -1.168 0.048 2.339
H 3.161 -0.201 -0.082
N -4.167 -1.393 -1.604
H -0.164 2.797 -1.968
H 1.701 -1.929 0.980
C 0.707 -0.008 1.224
H 0.196 0.782 3.152
H -0.585 1.636 1.819
C -0.224 1.716 -1.886
C 2.610 0.174 -0.946
H -0.677 -1.864 -0.371
H 0.496 1.256 -2.562
H 1.490 -1.414 2.658
H 0.118 -2.028 1.751
H 1.624 0.583 1.275
H -0.886 -0.847 -1.766
H -1.230 1.396 -2.168
C -0.874 -0.840 -0.677
O 0.068 1.406 -0.532
H -2.398 -0.669 0.875
H -2.309 0.712 -0.196
C -0.280 0.657 2.179
H 2.504 1.256 -0.864
C -3.323 -0.940 -0.957
O 1.348 -0.459 -1.078
C -2.237 -0.374 -0.159
H 3.165 -0.068 -1.848
C 0.306 0.041 -0.259
C 1.025 -1.429 1.673

Bonds of each atom but hydrogen, with their lengths:
N3: C24 1.156
C6: H15 1.092, C22 1.526, C28 1.537, C29 1.524
C9: H4 1.086, H12 1.089, H17 1.093, O19 1.419
C10: H2 1.091, H23 1.090, O25 1.418, H27 1.086
C18: H11 1.087, H16 1.089, C26 1.531, C28 1.531
O19: C9 1.419, C28 1.412
C22: H1 1.089, C6 1.526, H7 1.090, H8 1.087
C24: N3 1.156, C26 1.462
O25: C10 1.418, C28 1.417
C26: C18 1.531, H20 1.087, H21 1.089, C24 1.462
C28: C6 1.537, C18 1.531, O19 1.412, O25 1.417
C29: H5 1.090, C6 1.524, H13 1.089, H14 1.090

Triple bond: N3#C24

SMILES: COC(CCC#N)(OC)C(C)C

Atoms in the order of the SMILES: C10, O25, C28, C18, C26, C24, N3, O19, C9, C6, C29, C22

---

16
C6H6F2O2
C 1.930 0.638 0.469
O -1.014 -1.171 0.352
C -0.205 -0.650 1.409
H 0.115 -1.518 1.980
F 3.614 0.729 -1.112
H -0.797 0.011 2.039
F 4.037 1.487 0.893
C 0.958 0.069 0.893
C -1.813 -0.257 -0.251
H 2.806 2.385 -0.379
C 3.073 1.382 -0.055
O -1.867 0.893 0.093
C -2.579 -0.882 -1.375
H -3.327 -0.183 -1.732
H -1.889 -1.125 -2.179
H -3.043 -1.807 -1.044

Bonds of each atom but hydrogen, with their lengths:
C1: C8 1.203, C11 1.461
O2: C3 1.429, C9 1.356
C3: O2 1.429, H4 1.087, H6 1.088, C8 1.461
F5: C11 1.355
F7: C11 1.356
C8: C1 1.203, C3 1.461
C9: O2 1.356, O12 1.202, C13 1.497
C11: C1 1.461, F5 1.355, F7 1.356, H10 1.087
O12: C9 1.202
C13: C9 1.497, H14 1.084, H15 1.087, H16 1.086

Double bond: C9=O12
Triple bond: C1#C8

SMILES: CC(=O)OCC#CC(F)F

Atoms in the order of the SMILES: C13, C9, O12, O2, C3, C8, C1, C11, F5, F7